A distorted molecule, calculated forces (kcal/mol/Å, ±0.2) and positions (Å). Atoms in the order of the SMILES, hydrogens last

NC[C@H]1C[C@@H]1/C=C/c1ccc(F)cc1

Energy above the relaxed shape: 57.6 kcal/mol

atom Fx Fy Fz x y z
N1 -99.9 -55.7 36.8 -3.357 1.022 -3.851
C2 115.2 20.8 -17.8 -2.551 1.334 -2.758
C3 -102.3 19.2 -60.6 -1.614 0.218 -2.147
C4 11.1 -50.5 -42.6 -0.338 -0.080 -2.881
C5 111.3 94.3 47.7 -0.406 0.595 -1.581
C6 -10.1 -58.5 1.3 0.124 -0.028 -0.382
C7 11.5 -4.2 26.7 0.775 0.510 0.632
C8 15.5 -29.0 -56.4 1.231 -0.167 1.889
C9 70.8 167.9 204.8 1.306 -1.596 1.913
C10 -3.2 44.4 -25.4 1.755 -2.106 3.156
C11 15.3 -14.5 41.8 2.164 -1.287 4.174
F12 -21.6 29.8 -54.2 2.621 -1.902 5.393
C13 48.9 -20.4 110.2 2.177 0.100 4.059
C14 -57.9 72.9 -83.7 1.822 0.614 2.901
H15 21.0 40.1 -28.2 -4.012 0.241 -3.467
H16 29.7 -16.8 -33.3 -2.866 0.538 -4.537
H17 -32.4 17.0 33.9 -3.050 1.817 -1.992
H18 -11.6 -22.9 23.2 -1.852 2.143 -3.193
H19 7.3 -7.9 -3.1 -2.202 -0.556 -1.666
H20 -15.5 -6.4 25.3 -0.017 0.466 -3.804
H21 -4.9 24.6 4.9 -0.025 -1.152 -2.917
H22 -26.6 -33.7 1.7 -0.025 1.683 -1.642
H23 -3.4 13.1 2.6 -0.051 -1.124 -0.350
H24 1.8 26.8 3.6 1.047 1.528 0.538
H25 -70.3 -123.7 -150.9 0.981 -2.164 1.266
H26 2.9 -70.1 9.0 1.835 -3.102 3.312
H27 -13.2 -16.1 -35.2 2.555 0.686 4.961
H28 10.6 -40.6 18.1 1.742 1.739 2.675